# Bond dissociation enthalpies of C=Cc1cscc1CN (computed, isolated molecules, 298.15 K, from a machine-learned potential, ±0.5 kcal/mol)

bond	radicals formed	bond dissociation enthalpy (kcal/mol)
C-N	[CH2]c1cscc1C=C + amino radical, [NH2]	74.0
C-H	C=Cc1cscc1[CH]N + hydrogen atom, [H]	83.7
C-C	C=Cc1[c]csc1 + [CH2]N	97.0
N-H	C=Cc1cscc1C[NH] + hydrogen atom, [H]	100.7
C-H	C=[C]c1cscc1CN + hydrogen atom, [H]	102.5
C-H	[CH]=Cc1cscc1CN + hydrogen atom, [H]	111.2
C-H	C=Cc1[c]scc1CN + hydrogen atom, [H]	117.5
C-H	C=Cc1cs[c]c1CN + hydrogen atom, [H]	117.6
C-C	vinyl radical, [CH]=C + NCc1[c]csc1	118.2